Bond lengths and angles (computed, gas phase, atoms numbered as in the SMILES, hydrogens last)

O=C(Nc1cnccn1)[C@H](O)C(=O)[C@H]1CCC[C@H]2CCCC[C@H]2S1

| bond | length (Å) |
| --- | --- |
| O1=C2 | 1.218 |
| C2-N3 | 1.352 |
| N3-C4 | 1.397 |
| C4:C5 | 1.403 |
| C5:N6 | 1.329 |
| N6:C7 | 1.335 |
| C7:C8 | 1.386 |
| C8:N9 | 1.332 |
| C2-C10 | 1.537 |
| C10-O11 | 1.392 |
| C10-C12 | 1.531 |
| C12=O13 | 1.214 |
| C12-C14 | 1.504 |
| C14-C15 | 1.520 |
| C15-C16 | 1.528 |
| C16-C17 | 1.532 |
| C17-C18 | 1.539 |
| C18-C19 | 1.535 |
| C19-C20 | 1.523 |
| C20-C21 | 1.523 |
| C21-C22 | 1.524 |
| C22-C23 | 1.529 |
| C23-S24 | 1.821 |
| N9:C4 | 1.328 |
| S24-C14 | 1.826 |
| C23-C18 | 1.534 |
| N3-H25 | 1.013 |
| C5-H26 | 1.077 |
| C7-H27 | 1.081 |
| C8-H28 | 1.081 |
| C10-H29 | 1.096 |
| O11-H30 | 0.971 |
| C14-H31 | 1.089 |
| C15-H32 | 1.093 |
| C15-H33 | 1.090 |
| C16-H34 | 1.094 |
| C16-H35 | 1.092 |
| C17-H36 | 1.092 |
| C17-H37 | 1.092 |
| C18-H38 | 1.093 |
| C19-H39 | 1.092 |
| C19-H40 | 1.094 |
| C20-H41 | 1.094 |
| C20-H42 | 1.091 |
| C21-H43 | 1.091 |
| C21-H44 | 1.094 |
| C22-H45 | 1.092 |
| C22-H46 | 1.093 |
| C23-H47 | 1.093 |

| angle | value (degrees) |
| --- | --- |
| O1-C2-N3 | 126.0 |
| O1-C2-C10 | 118.7 |
| N3-C2-C10 | 115.2 |
| C2-N3-C4 | 127.7 |
| N3-C4-C5 | 124.2 |
| N3-C4-N9 | 113.5 |
| C5-C4-N9 | 122.3 |
| C4-C5-N6 | 120.6 |
| C5-N6-C7 | 117.2 |
| N6-C7-C8 | 121.6 |
| C7-C8-N9 | 121.9 |
| C8-N9-C4 | 116.4 |
| C2-C10-O11 | 108.7 |
| C2-C10-C12 | 111.0 |

O=C(Nc1cnccn1)[C@H](O)C(=O)[C@H]1CCC[C@@H]2CCCC[C@H]2S1

| bond | length (Å) |
| --- | --- |
| O1=C2 | 1.219 |
| C2-N3 | 1.354 |
| N3-C4 | 1.395 |
| C4:C5 | 1.402 |
| C5:N6 | 1.330 |
| N6:C7 | 1.335 |
| C7:C8 | 1.387 |
| C8:N9 | 1.332 |
| C2-C10 | 1.533 |
| C10-O11 | 1.398 |
| C10-C12 | 1.537 |
| C12=O13 | 1.212 |
| C12-C14 | 1.505 |
| C14-C15 | 1.519 |
| C15-C16 | 1.528 |
| C16-C17 | 1.535 |
| C17-C18 | 1.534 |
| C18-C19 | 1.532 |
| C19-C20 | 1.523 |
| C20-C21 | 1.522 |
| C21-C22 | 1.524 |
| C22-C23 | 1.527 |
| C23-S24 | 1.821 |
| N9:C4 | 1.329 |
| S24-C14 | 1.823 |
| C23-C18 | 1.531 |
| N3-H25 | 1.011 |
| C5-H26 | 1.077 |
| C7-H27 | 1.081 |
| C8-H28 | 1.081 |
| C10-H29 | 1.092 |
| O11-H30 | 0.971 |
| C14-H31 | 1.090 |
| C15-H32 | 1.094 |
| C15-H33 | 1.090 |
| C16-H34 | 1.091 |
| C16-H35 | 1.091 |
| C17-H36 | 1.092 |
| C17-H37 | 1.095 |
| C18-H38 | 1.097 |
| C19-H39 | 1.092 |
| C19-H40 | 1.096 |
| C20-H41 | 1.094 |
| C20-H42 | 1.091 |
| C21-H43 | 1.094 |
| C21-H44 | 1.091 |
| C22-H45 | 1.091 |
| C22-H46 | 1.094 |
| C23-H47 | 1.096 |

| angle | value (degrees) |
| --- | --- |
| O1-C2-N3 | 125.7 |
| O1-C2-C10 | 121.2 |
| N3-C2-C10 | 113.1 |
| C2-N3-C4 | 128.2 |
| N3-C4-C5 | 124.1 |
| N3-C4-N9 | 113.6 |
| C5-C4-N9 | 122.2 |
| C4-C5-N6 | 120.7 |
| C5-N6-C7 | 117.2 |
| N6-C7-C8 | 121.6 |
| C7-C8-N9 | 121.9 |
| C8-N9-C4 | 116.4 |
| C2-C10-O11 | 112.2 |
| C2-C10-C12 | 110.2 |